Computed bonds broken and formed (isolated molecules, 298.15 K, bond dissociation enthalpies in kJ/mol, ±1.9 kJ/mol)

CC(O)CC1CC1 + S -> CC(S)CC1CC1 + O: ΔH -23.3 kJ/mol
  broken: C-O in CC(O)CC1CC1 403.3, S-H in S 380.5
  formed: C-S in CC(S)CC1CC1 310.7, O-H in O 496.4